## Calculated conformers (gas phase, atoms numbered as in the SMILES, hydrogens last, ±0.4 kJ/mol)

### CN(c1ccc2n[nH]nc2c1)[C@]1([C@H](Cl)OC(=O)O)CCNS1

| conformer | shape | ΔE (kJ/mol) |
| --- | --- | --- |
| 1 | C1-N2-C3-C4 -53°; C1-N2-C12-C13 -62°; N2-C12-C13-Cl14 -60°; C12-C13-O15-C16 -145°; C13-O15-C16-O17 0° | 0.00 |
| 2 | C1-N2-C3-C4 -119°; C1-N2-C12-C13 173°; N2-C12-C13-Cl14 -172°; C12-C13-O15-C16 -149°; C13-O15-C16-O17 3° | 16.10 |
| 3 | C1-N2-C3-C4 -129°; C1-N2-C12-C13 -173°; N2-C12-C13-Cl14 -162°; C12-C13-O15-C16 -152°; C13-O15-C16-O17 -2° | 18.16 |
| 4 | C1-N2-C3-C4 -115°; C1-N2-C12-C13 -65°; N2-C12-C13-Cl14 -169°; C12-C13-O15-C16 -140°; C13-O15-C16-O17 6° | 19.04 |

### CN(c1ccc2n[nH]nc2c1)[C@]1([C@@H](Cl)OC(=O)O)CCNS1

| conformer | shape | ΔE (kJ/mol) |
| --- | --- | --- |
| 1 | C1-N2-C3-C4 123°; C1-N2-C12-C13 -56°; N2-C12-C13-Cl14 -48°; C12-C13-O15-C16 142°; C13-O15-C16-O17 0° | 0.00 |
| 2 | C1-N2-C3-C4 149°; C1-N2-C12-C13 -83°; N2-C12-C13-Cl14 -176°; C12-C13-O15-C16 106°; C13-O15-C16-O17 7° | 8.49 |
| 3 | C1-N2-C3-C4 67°; C1-N2-C12-C13 -169°; N2-C12-C13-Cl14 -174°; C12-C13-O15-C16 148°; C13-O15-C16-O17 0° | 22.51 |
| 4 | C1-N2-C3-C4 -105°; C1-N2-C12-C13 -169°; N2-C12-C13-Cl14 -170°; C12-C13-O15-C16 149°; C13-O15-C16-O17 -2° | 23.85 |
| 5 | C1-N2-C3-C4 -49°; C1-N2-C12-C13 -70°; N2-C12-C13-Cl14 176°; C12-C13-O15-C16 114°; C13-O15-C16-O17 5° | 24.01 |

### N#CCN(c1ccsn1)C1CCCCC1

| conformer | shape | ΔE (kJ/mol) |
| --- | --- | --- |
| 1 | C2-C3-N4-C5 -78°; C3-N4-C5-C6 174°; C3-N4-C10-C11 42°; N4 on C10 equatorial | 0.00 |
| 2 | C2-C3-N4-C5 -63°; C3-N4-C5-C6 -16°; C3-N4-C10-C11 58°; N4 on C10 equatorial | 3.66 |
| 3 | C2-C3-N4-C5 -101°; C3-N4-C5-C6 -171°; C3-N4-C10-C11 79°; N4 on C10 equatorial | 5.07 |
| 4 | C2-C3-N4-C5 -92°; C3-N4-C5-C6 19°; C3-N4-C10-C11 74°; N4 on C10 equatorial | 5.67 |

### CS(=O)(=O)[C@H]1CC[C@@](COc2ccsc2)(COc2ccccn2)C1

| conformer | shape | ΔE (kJ/mol) |
| --- | --- | --- |
| 1 | C1-S2-C5-C6 -179°; C7-C8-C9-O10 61°; C8-C9-O10-C11 178°; C9-O10-C11-C12 -179°; C7-C8-C16-O17 175° | 0.00 |
| 2 | C1-S2-C5-C6 -180°; C7-C8-C9-O10 -61°; C8-C9-O10-C11 -178°; C9-O10-C11-C12 180°; C7-C8-C16-O17 175° | 0.86 |
| 3 | C1-S2-C5-C6 -178°; C7-C8-C9-O10 -166°; C8-C9-O10-C11 -101°; C9-O10-C11-C12 180°; C7-C8-C16-O17 -60° | 3.18 |
| 4 | C1-S2-C5-C6 69°; C7-C8-C9-O10 -178°; C8-C9-O10-C11 -102°; C9-O10-C11-C12 -51°; C7-C8-C16-O17 -69° | 8.45 |
| 5 | C1-S2-C5-C6 69°; C7-C8-C9-O10 59°; C8-C9-O10-C11 178°; C9-O10-C11-C12 2°; C7-C8-C16-O17 175° | 8.72 |

### O=C(/N=N/c1ncc(F)nn1)c1nnn(C(F)(F)OC(F)(F)F)n1

| conformer | shape | ΔE (kJ/mol) |
| --- | --- | --- |
| 1 | O1-C2-N3-N4 105°; N3-N4-C5-N6 -29°; O1-C2-C12-N13 -1°; N14-N15-C16-F17 93°; N15-C16-O19-C20 77° | 0.00 |
| 2 | O1-C2-N3-N4 104°; N3-N4-C5-N6 -26°; O1-C2-C12-N13 178°; N14-N15-C16-F17 -19°; N15-C16-O19-C20 77° | 0.23 |
| 3 | O1-C2-N3-N4 -105°; N3-N4-C5-N6 27°; O1-C2-C12-N13 2°; N14-N15-C16-F17 102°; N15-C16-O19-C20 77° | 0.28 |
| 4 | O1-C2-N3-N4 -86°; N3-N4-C5-N6 142°; O1-C2-C12-N13 179°; N14-N15-C16-F17 30°; N15-C16-O19-C20 -79° | 1.31 |
| 5 | O1-C2-N3-N4 -87°; N3-N4-C5-N6 139°; O1-C2-C12-N13 1°; N14-N15-C16-F17 164°; N15-C16-O19-C20 -52° | 3.43 |

### CCN(c1nnco1)C(F)F

| conformer | shape | ΔE (kJ/mol) |
| --- | --- | --- |
| 1 | C1-C2-N3-C4 68°; C2-N3-C4-N5 -164°; C2-N3-C9-F10 57° | 0.00 |
| 2 | C1-C2-N3-C4 81°; C2-N3-C4-N5 -4°; C2-N3-C9-F10 56° | 0.36 |
| 3 | C1-C2-N3-C4 76°; C2-N3-C4-N5 10°; C2-N3-C9-F10 -144° | 8.02 |
| 4 | C1-C2-N3-C4 145°; C2-N3-C4-N5 163°; C2-N3-C9-F10 77° | 8.05 |
| 5 | C1-C2-N3-C4 81°; C2-N3-C4-N5 -5°; C2-N3-C9-F10 -102° | 11.08 |